## Effects of one substituent, calculated (isolated molecules, 298.15 K, machine-learned potential, ±0.5 kcal/mol)

### Bond dissociation enthalpy

{"substituent": "methyl", "molecule": "C=Cc1cccc(C)c1", "product": "C=Cc1c[c]cc(C)c1 + [H]", "bond_dissociation_enthalpy_kcal_per_mol": 112.4}
{"substituent": "vinyl", "molecule": "C=Cc1cccc(C=C)c1", "product": "C=Cc1c[c]cc(C=C)c1 + [H]", "bond_dissociation_enthalpy_kcal_per_mol": 112.6}
{"substituent": "chloro", "molecule": "C=Cc1cccc(Cl)c1", "product": "C=Cc1c[c]cc(Cl)c1 + [H]", "bond_dissociation_enthalpy_kcal_per_mol": 112.9}
{"substituent": "fluoro", "molecule": "C=Cc1cccc(F)c1", "product": "C=Cc1c[c]cc(F)c1 + [H]", "bond_dissociation_enthalpy_kcal_per_mol": 112.9}
{"substituent": "formyl", "molecule": "C=Cc1cccc(C=O)c1", "product": "C=Cc1c[c]cc(C=O)c1 + [H]", "bond_dissociation_enthalpy_kcal_per_mol": 112.9}
{"substituent": "carboxy", "molecule": "C=Cc1cccc(C(=O)O)c1", "product": "C=Cc1c[c]cc(C(=O)O)c1 + [H]", "bond_dissociation_enthalpy_kcal_per_mol": 113.0}
{"substituent": "acetoxy", "molecule": "C=Cc1cccc(OC(C)=O)c1", "product": "C=Cc1c[c]cc(OC(C)=O)c1 + [H]", "bond_dissociation_enthalpy_kcal_per_mol": 113.0}
{"substituent": "methylsulfonyl", "molecule": "C=Cc1cccc(S(C)(=O)=O)c1", "product": "C=Cc1c[c]cc(S(C)(=O)=O)c1 + [H]", "bond_dissociation_enthalpy_kcal_per_mol": 113.2}

{"substituent": "amino", "molecule": "NC(=O)CCC(=O)O", "product": "NC(=O)C[CH]C(=O)O + [H]", "bond_dissociation_enthalpy_kcal_per_mol": 93.5}
{"substituent": "benzyl", "molecule": "O=C(O)CCC(=O)Cc1ccccc1", "product": "O=C(O)[CH]CC(=O)Cc1ccccc1 + [H]", "bond_dissociation_enthalpy_kcal_per_mol": 94.8}
{"substituent": "4-chlorophenyl", "molecule": "O=C(O)CCC(=O)c1ccc(Cl)cc1", "product": "O=C(O)[CH]CC(=O)c1ccc(Cl)cc1 + [H]", "bond_dissociation_enthalpy_kcal_per_mol": 95.0}
{"substituent": "dimethylamino", "molecule": "CN(C)C(=O)CCC(=O)O", "product": "CN(C)C(=O)C[CH]C(=O)O + [H]", "bond_dissociation_enthalpy_kcal_per_mol": 95.1}
{"substituent": "H", "molecule": "O=CCCC(=O)O", "product": "O=CC[CH]C(=O)O + [H]", "bond_dissociation_enthalpy_kcal_per_mol": 95.5}
{"substituent": "methoxy", "molecule": "COC(=O)CCC(=O)O", "product": "COC(=O)C[CH]C(=O)O + [H]", "bond_dissociation_enthalpy_kcal_per_mol": 95.6}
{"substituent": "carboxy", "molecule": "O=C(O)CCC(=O)C(=O)O", "product": "O=C(O)[CH]CC(=O)C(=O)O + [H]", "bond_dissociation_enthalpy_kcal_per_mol": 95.6}
{"substituent": "methyl", "molecule": "CC(=O)CCC(=O)O", "product": "CC(=O)C[CH]C(=O)O + [H]", "bond_dissociation_enthalpy_kcal_per_mol": 95.7}

### Proton affinity

{"substituent": "trifluoromethyl", "molecule": "OC(CF)CC(F)(F)F", "product": "[OH2+]C(CF)CC(F)(F)F", "proton_affinity_kcal_per_mol": 180.8}
{"substituent": "chloro", "molecule": "OC(CF)CCl", "product": "[OH2+]C(CF)CCl", "proton_affinity_kcal_per_mol": 183.2}
{"substituent": "H", "molecule": "CC(O)CF", "product": "CC([OH2+])CF", "proton_affinity_kcal_per_mol": 185.2}
{"substituent": "mercapto", "molecule": "OC(CF)CS", "product": "[OH2+]C(CF)CS", "proton_affinity_kcal_per_mol": 188.9}
{"substituent": "sulfooxy", "molecule": "O=S(=O)(O)OCC(O)CF", "product": "O=S(=O)(O)OCC([OH2+])CF", "proton_affinity_kcal_per_mol": 189.6}
{"substituent": "hydroxy", "molecule": "OCC(O)CF", "product": "OCC([OH2+])CF", "proton_affinity_kcal_per_mol": 190.2}
{"substituent": "vinyl", "molecule": "C=CCC(O)CF", "product": "C=CCC([OH2+])CF", "proton_affinity_kcal_per_mol": 191.6}
{"substituent": "tert-butyl", "molecule": "CC(C)(C)CC(O)CF", "product": "CC(C)(C)CC([OH2+])CF", "proton_affinity_kcal_per_mol": 192.1}